Tautomeric equilibria, computed (isolated molecules, 298.15 K, from a machine-learned potential, ±1.7 kJ/mol):

tautomer A: tautomer B, ΔH (A to B) (kJ/mol), ΔG (A to B) (kJ/mol)
CC(=O)OC(C)(C)CF: C=C(O)OC(C)(C)CF, 110.7, 115.4
CC(=O)OC(C)(C)CN: C=C(O)OC(C)(C)CN, 100.3, 107.1
CC(=O)OC(C)(C)CS: C=C(O)OC(C)(C)CS, 113.5, 117.6